Computed conformers (gas phase, atoms numbered as in the SMILES, hydrogens last, ±0.4 kJ/mol)

CN[C@@H]1CSC[C@@H]2S[C@H](OC)C[C@@]21F

| conformer | shape | relative energy (kJ/mol) |
| --- | --- | --- |
| 1 | C1-N2-C3-C4 -168°; S8-C9-O10-C11 69°; N2 on C3 equatorial; S8 on C7 equatorial; C12 on C13 axial; F14 on C13 equatorial | 0.0 |
| 2 | C1-N2-C3-C4 -130°; S8-C9-O10-C11 68° | 10.7 |
| 3 | C1-N2-C3-C4 -83°; S8-C9-O10-C11 68° | 11.5 |
| 4 | C1-N2-C3-C4 -130°; S8-C9-O10-C11 -68° | 16.6 |
| 5 | C1-N2-C3-C4 -86°; S8-C9-O10-C11 -69° | 17.4 |

CN[C@@H]1CSCC[C@H]1O

| conformer | shape | relative energy (kJ/mol) |
| --- | --- | --- |
| 1 | C1-N2-C3-C4 -73°; C7-C8-O9-H22 160°; N2 on C3 equatorial; O9 on C8 equatorial; hydrogen bond O9-H···N2 2.15 Å | 0.0 |
| 2 | C1-N2-C3-C4 71°; C7-C8-O9-H22 -52°; N2 on C3 equatorial; O9 on C8 equatorial | 16.7 |
| 3 | C1-N2-C3-C4 -70°; C7-C8-O9-H22 170° | 20.8 |
| 4 | C1-N2-C3-C4 -150°; C7-C8-O9-H22 -58°; N2 on C3 equatorial; O9 on C8 equatorial | 21.0 |
| 5 | C1-N2-C3-C4 -156°; C7-C8-O9-H22 72° | 27.0 |

CN[C@@H]1CSS[C@@H]1[C@@H](CO)NC(=O)[C@@H]1CCCCOC1

| conformer | shape | relative energy (kJ/mol) |
| --- | --- | --- |
| 1 | C1-N2-C3-C4 -72°; S6-C7-C8-C9 -42°; C7-C8-C9-O10 178°; C8-C9-O10-H32 62°; C7-C8-N11-C12 71°; hydrogen bond N11-H···O19 1.92 Å | 0.0 |
| 2 | C1-N2-C3-C4 -165°; S6-C7-C8-C9 81°; C7-C8-C9-O10 63°; C8-C9-O10-H32 66°; C7-C8-N11-C12 163°; hydrogen bond N11-H···N2 1.92 Å | 4.1 |
| 3 | C1-N2-C3-C4 -70°; S6-C7-C8-C9 -56°; C7-C8-C9-O10 -74°; C8-C9-O10-H32 59°; C7-C8-N11-C12 70°; hydrogen bond O10-H···N2 1.80 Å | 6.2 |
| 4 | C1-N2-C3-C4 -166°; S6-C7-C8-C9 60°; C7-C8-C9-O10 -83°; C8-C9-O10-H32 56°; C7-C8-N11-C12 155°; hydrogen bond N11-H···O19 2.17 Å | 8.1 |
| 5 | C1-N2-C3-C4 -65°; S6-C7-C8-C9 161°; C7-C8-C9-O10 -137°; C8-C9-O10-H32 -64°; C7-C8-N11-C12 180°; hydrogen bond O10-H···O13 1.89 Å | 12.6 |

CN[C@@H]1CSS[C@@H]1[C@@H](CO)NC(=O)[C@H]1CCCCOC1

| conformer | shape | relative energy (kJ/mol) |
| --- | --- | --- |
| 1 | C1-N2-C3-C4 -76°; S6-C7-C8-C9 178°; C7-C8-C9-O10 -157°; C8-C9-O10-H32 -27°; C7-C8-N11-C12 160°; hydrogen bond O10-H···O13 1.87 Å; hydrogen bond N11-H···N2 2.05 Å | 0.0 |
| 2 | C1-N2-C3-C4 -72°; S6-C7-C8-C9 -180°; C7-C8-C9-O10 -50°; C8-C9-O10-H32 -164°; C7-C8-N11-C12 135°; hydrogen bond N11-H···N2 2.12 Å | 8.9 |
| 3 | C1-N2-C3-C4 -171°; S6-C7-C8-C9 -62°; C7-C8-C9-O10 -170°; C8-C9-O10-H32 -50°; C7-C8-N11-C12 75° | 19.3 |
| 4 | C1-N2-C3-C4 -66°; S6-C7-C8-C9 -69°; C7-C8-C9-O10 176°; C8-C9-O10-H32 38°; C7-C8-N11-C12 145°; hydrogen bond O10-H···O13 2.26 Å | 21.8 |
| 5 | C1-N2-C3-C4 -50°; S6-C7-C8-C9 169°; C7-C8-C9-O10 78°; C8-C9-O10-H32 78°; C7-C8-N11-C12 132°; hydrogen bond N2-H···O10 2.03 Å; hydrogen bond N11-H···N2 2.09 Å | 26.2 |

CN[C@@H]1CSS[C@H]1[C@@H](CO)NC(=O)[C@@H]1CCCCOC1

| conformer | shape | relative energy (kJ/mol) |
| --- | --- | --- |
| 1 | C1-N2-C3-C4 -80°; S6-C7-C8-C9 -66°; C7-C8-C9-O10 -56°; C8-C9-O10-H32 -180°; C7-C8-N11-C12 105° | 0.0 |
| 2 | C1-N2-C3-C4 46°; S6-C7-C8-C9 -71°; C7-C8-C9-O10 176°; C8-C9-O10-H32 25°; C7-C8-N11-C12 152°; hydrogen bond O10-H···O13 2.04 Å | 2.2 |
| 3 | C1-N2-C3-C4 -67°; S6-C7-C8-C9 64°; C7-C8-C9-O10 72°; C8-C9-O10-H32 171°; C7-C8-N11-C12 71° | 5.0 |
| 4 | C1-N2-C3-C4 -70°; S6-C7-C8-C9 -58°; C7-C8-C9-O10 -170°; C8-C9-O10-H32 -177°; C7-C8-N11-C12 96° | 6.8 |

CN[C@@H]1Cc2c(C)ccc(/C=C(\NO)c3cnccn3)c2SCN1

| conformer | shape | relative energy (kJ/mol) |
| --- | --- | --- |
| 1 | C1-N2-C3-C4 -167°; C9-C10-C11-C12 44°; C11-C12-N13-O14 136°; C12-N13-O14-H39 95°; C11-C12-C15-C16 -29° | 0.0 |
| 2 | C1-N2-C3-C4 63°; C9-C10-C11-C12 -46°; C11-C12-N13-O14 109°; C12-N13-O14-H39 129°; C11-C12-C15-C16 161° | 2.9 |
| 3 | C1-N2-C3-C4 -167°; C9-C10-C11-C12 116°; C11-C12-N13-O14 -44°; C12-N13-O14-H39 97°; C11-C12-C15-C16 -22°; hydrogen bond N13-H···N20 2.15 Å | 6.0 |
| 4 | C1-N2-C3-C4 63°; C9-C10-C11-C12 115°; C11-C12-N13-O14 -45°; C12-N13-O14-H39 96°; C11-C12-C15-C16 -22°; hydrogen bond N13-H···N20 2.15 Å | 12.3 |